Effects of one substituent (computed, gas phase, 298.15 K, machine-learned potential, ±2 kJ/mol)

Bond dissociation enthalpy

| substituent | molecule | product | bond dissociation enthalpy (kJ/mol) |
| --- | --- | --- | --- |
| dimethylphosphino | CCc1cccc(P(C)C)c1 | CCc1[c]c(P(C)C)ccc1 + [H] | 465 |
| acetyl | CCc1cccc(C(C)=O)c1 | CCc1[c]c(C(C)=O)ccc1 + [H] | 467 |
| methyl | CCc1cccc(C)c1 | CCc1[c]c(C)ccc1 + [H] | 470 |
| methoxy | CCc1cccc(OC)c1 | CCc1[c]c(OC)ccc1 + [H] | 470 |
| 4-nitrophenyl | CCc1cccc(-c2ccc([N+](=O)[O-])cc2)c1 | CCc1[c]c(-c2ccc([N+](=O)[O-])cc2)ccc1 + [H] | 470 |
| H | CCc1ccccc1 (ethylbenzene) | CCc1[c]cccc1 + [H] | 471 |
| mercapto | CCc1cccc(S)c1 | CCc1[c]c(S)ccc1 + [H] | 471 |
| methylsulfinyl | CCc1cccc(S(C)=O)c1 | CCc1[c]c(S(C)=O)ccc1 + [H] | 472 |
| formyl | CCc1cccc(C=O)c1 | CCc1[c]c(C=O)ccc1 + [H] | 474 |
| acetoxy | CCc1cccc(OC(C)=O)c1 | CCc1[c]c(OC(C)=O)ccc1 + [H] | 475 |
| ethynyl | C#Cc1cccc(CC)c1 | C#Cc1[c]c(CC)ccc1 + [H] | 476 |
| nitro | CCc1cccc([N+](=O)[O-])c1 | CCc1[c]c([N+](=O)[O-])ccc1 + [H] | 482 |

| substituent | molecule | product | bond dissociation enthalpy (kJ/mol) |
| --- | --- | --- | --- |
| methylthio | CSCC(O)CC(=O)OO | CSCC([O])CC(=O)OO + [H] | 449 |
| cyclopropyl | O=C(CC(O)CC1CC1)OO | [O]C(CC(=O)OO)CC1CC1 + [H] | 449 |
| ethynyl | C#CCC(O)CC(=O)OO | C#CCC([O])CC(=O)OO + [H] | 454 |
| H | CC(O)CC(=O)OO | CC([O])CC(=O)OO + [H] | 454 |
| fluoro | O=C(CC(O)CF)OO | [O]C(CF)CC(=O)OO + [H] | 455 |
| chloro | O=C(CC(O)CCl)OO | [O]C(CCl)CC(=O)OO + [H] | 457 |
| carbamoyl | NC(=O)CC(O)CC(=O)OO | NC(=O)CC([O])CC(=O)OO + [H] | 459 |
| cyano | N#CCC(O)CC(=O)OO | N#CCC([O])CC(=O)OO + [H] | 460 |

Deprotonation enthalpy

| substituent | molecule | product | deprotonation enthalpy (kJ/mol) |
| --- | --- | --- | --- |
| phenyl | S=C(NS)Nc1ccccc1 | S=C([N-]S)Nc1ccccc1 | 1375 |
| propynyl | CC#CNC(=S)NS | CC#CNC(=S)[N-]S | 1383 |
| silyl | [SiH3]NC(=S)NS | [SiH3]NC(=S)[N-]S | 1387 |
| methoxymethyl | COCNC(=S)NS | COCNC(=S)[N-]S | 1403 |
| aminomethyl | NCNC(=S)NS | NCNC(=S)[N-]S | 1403 |
| H | NC(=S)NS | NC(=S)[N-]S | 1409 |